Bond lengths and angles (computed, isolated molecules, atoms numbered as in the SMILES, hydrogens last):

CP(C)/C=C/[C@H](C=O)Oc1ccccc1:

bond,length (Å)
C1-P2,1.840
P2-C3,1.839
P2-C4,1.816
C4=C5,1.334
C5-C6,1.505
C6-C7,1.521
C7=O8,1.203
C6-O9,1.411
O9-C10,1.369
C10:C11,1.394
C11:C12,1.386
C12:C13,1.393
C13:C14,1.387
C14:C15,1.394
C15:C10,1.391

angle,value (degrees)
C1-P2-C3,98.4
C1-P2-C4,98.2
C3-P2-C4,98.5
P2-C4-C5,122.2
C4-C5-C6,124.0
C5-C6-C7,108.2
C5-C6-O9,113.8
C7-C6-O9,105.5
C6-C7-O8,122.9
C6-O9-C10,118.4
O9-C10-C11,115.2
O9-C10-C15,124.5
C11-C10-C15,120.3
C10-C11-C12,119.8

C#CCNC(=O)c1cccc(OC(C)=O)c1:

bond,length (Å)
C1#C2,1.204
C2-C3,1.460
C3-N4,1.452
N4-C5,1.359
C5=O6,1.220
C5-C7,1.496
C7:C8,1.393
C8:C9,1.387
C9:C10,1.391
C10:C11,1.385
C11-O12,1.390
O12-C13,1.364
C13-C14,1.497
C13=O15,1.198
C11:C16,1.386
C16:C7,1.393

angle,value (degrees)
C1-C2-C3,178.7
C2-C3-N4,110.1
C3-N4-C5,119.0
N4-C5-O6,121.9
N4-C5-C7,115.9
O6-C5-C7,122.2
C5-C7-C8,117.7
C5-C7-C16,122.0
C8-C7-C16,120.3
C7-C8-C9,119.9
C8-C9-C10,120.3
C9-C10-C11,119.2
C10-C11-O12,116.8
C10-C11-C16,121.5

N[C@H]1C[N@@]1B(O)O:

bond,length (Å)
N1-C2,1.435
C2-C3,1.490
C3-N4,1.450
N4-B5,1.429
B5-O6,1.370
B5-O7,1.367
N4-C2,1.432

angle,value (degrees)
N1-C2-C3,116.4
N1-C2-N4,116.1
C3-C2-N4,59.5
C2-C3-N4,58.3
C3-N4-B5,128.3
C3-N4-C2,62.3
B5-N4-C2,125.1
N4-B5-O6,122.9
N4-B5-O7,118.1
O6-B5-O7,118.8

C=CCC(=O)NCC(F)F:

bond,length (Å)
C1=C2,1.331
C2-C3,1.500
C3-C4,1.515
C4=O5,1.218
C4-N6,1.362
N6-C7,1.442
C7-C8,1.509
C8-F9,1.362
C8-F10,1.356

angle,value (degrees)
C1-C2-C3,123.8
C2-C3-C4,109.8
C3-C4-O5,122.2
C3-C4-N6,115.7
O5-C4-N6,122.0
C4-N6-C7,120.3
N6-C7-C8,111.6
C7-C8-F9,109.4
C7-C8-F10,109.2
F9-C8-F10,107.2

C=Cc1cn([C@H](C[C@@H](CO)C(F)(F)F)C2CC2)cn1:

bond,length (Å)
C1=C2,1.336
C2-C3,1.454
C3:C4,1.375
C4:N5,1.373
N5-C6,1.460
C6-C7,1.526
C7-C8,1.527
C8-C9,1.532
C9-O10,1.416
C8-C11,1.510
C11-F12,1.350
C11-F13,1.336
C11-F14,1.337
C6-C15,1.505
C15-C16,1.498
C16-C17,1.505
N5:C18,1.361
C18:N19,1.312
N19:C3,1.379
C17-C15,1.501

angle,value (degrees)
C1-C2-C3,123.9
C2-C3-C4,127.5
C2-C3-N19,122.9
C4-C3-N19,109.6
C3-C4-N5,106.3
C4-N5-C6,126.5
C4-N5-C18,106.2
C6-N5-C18,127.3
N5-C6-C7,110.9
N5-C6-C15,111.5
C7-C6-C15,111.2
C6-C7-C8,113.3
C7-C8-C9,113.0
C7-C8-C11,110.3

C=CN(C)CP(C)C:

bond,length (Å)
C1=C2,1.341
C2-N3,1.389
N3-C4,1.446
N3-C5,1.457
C5-P6,1.854
P6-C7,1.837
P6-C8,1.834

angle,value (degrees)
C1-C2-N3,126.9
C2-N3-C4,115.9
C2-N3-C5,115.2
C4-N3-C5,114.6
N3-C5-P6,112.3
C5-P6-C7,97.0
C5-P6-C8,98.2
C7-P6-C8,99.8